# Computed conformers (gas phase, atoms numbered as in the SMILES, hydrogens last, from a machine-learned potential, ±0.4 kJ/mol)

## CCC[Si](C)(C)NC[C@@H]1C[C@H]2CCNC[C@@H]2N1

conformer: shape | energy above the lowest (kJ/mol)
1: C1-C2-C3-Si4 179°; C2-C3-Si4-C5 176°; C3-Si4-N7-C8 52°; Si4-N7-C8-C9 98°; N7-C8-C9-C10 170°; C10 on C11 equatorial; N17 on C16 equatorial | 0.00
2: C1-C2-C3-Si4 -81°; C2-C3-Si4-C5 -179°; C3-Si4-N7-C8 -59°; Si4-N7-C8-C9 99°; N7-C8-C9-C10 170°; C10 on C11 equatorial; N17 on C16 equatorial | 3.44
3: C1-C2-C3-Si4 -63°; C2-C3-Si4-C5 -37°; C3-Si4-N7-C8 64°; Si4-N7-C8-C9 95°; N7-C8-C9-C10 171°; C10 on C11 equatorial; N17 on C16 equatorial | 4.25
4: C1-C2-C3-Si4 -179°; C2-C3-Si4-C5 177°; C3-Si4-N7-C8 52°; Si4-N7-C8-C9 129°; N7-C8-C9-C10 58°; C10 on C11 equatorial; N17 on C16 equatorial | 4.67
5: C1-C2-C3-Si4 176°; C2-C3-Si4-C5 180°; C3-Si4-N7-C8 -72°; Si4-N7-C8-C9 134°; N7-C8-C9-C10 62°; C10 on C11 equatorial; N17 on C16 equatorial | 5.65

## C=CO[C@@H](/C=C/c1cccs1)C(F)(F)F

1: C1-C2-O3-C4 -9°; C2-O3-C4-C5 84°; O3-C4-C5-C6 8°; C5-C6-C7-C8 -178°; O3-C4-C12-F13 -60° | 0.00
2: C1-C2-O3-C4 -170°; C2-O3-C4-C5 80°; O3-C4-C5-C6 6°; C5-C6-C7-C8 180°; O3-C4-C12-F13 -60° | 4.59
3: C1-C2-O3-C4 -9°; C2-O3-C4-C5 84°; O3-C4-C5-C6 6°; C5-C6-C7-C8 -6°; O3-C4-C12-F13 61° | 4.67
4: C1-C2-O3-C4 -2°; C2-O3-C4-C5 79°; O3-C4-C5-C6 -133°; C5-C6-C7-C8 2°; O3-C4-C12-F13 57° | 4.67
5: C1-C2-O3-C4 168°; C2-O3-C4-C5 149°; O3-C4-C5-C6 -2°; C5-C6-C7-C8 -178°; O3-C4-C12-F13 -61° | 5.49